## Bond dissociation enthalpy by substituent (computed, isolated molecules, 298.15 K, from a machine-learned potential, ±0.5 kcal/mol)

| substituent | molecule | product | bond dissociation enthalpy (kcal/mol) |
| --- | --- | --- | --- |
| aminomethyl | NCCNS(=O)(=O)c1cccc(S)c1 | NCCNS(=O)(=O)c1cc[c]c(S)c1 + [H] | 113.1 |
| acetyl | CC(=O)CNS(=O)(=O)c1cccc(S)c1 | CC(=O)CNS(=O)(=O)c1cc[c]c(S)c1 + [H] | 113.2 |
| vinyl | C=CCNS(=O)(=O)c1cccc(S)c1 | C=CCNS(=O)(=O)c1cc[c]c(S)c1 + [H] | 113.3 |
| cyano | N#CCNS(=O)(=O)c1cccc(S)c1 | N#CCNS(=O)(=O)c1cc[c]c(S)c1 + [H] | 113.3 |
| isopropyl | CC(C)CNS(=O)(=O)c1cccc(S)c1 | CC(C)CNS(=O)(=O)c1cc[c]c(S)c1 + [H] | 113.3 |
| dimethylamino | CN(C)CNS(=O)(=O)c1cccc(S)c1 | CN(C)CNS(=O)(=O)c1cc[c]c(S)c1 + [H] | 113.3 |
| cyclopropyl | O=S(=O)(NCC1CC1)c1cccc(S)c1 | O=S(=O)(NCC1CC1)c1cc[c]c(S)c1 + [H] | 113.3 |
| methylthio | CSCNS(=O)(=O)c1cccc(S)c1 | CSCNS(=O)(=O)c1cc[c]c(S)c1 + [H] | 113.3 |
| fluoro | O=S(=O)(NCF)c1cccc(S)c1 | O=S(=O)(NCF)c1cc[c]c(S)c1 + [H] | 113.4 |
| nitro | O=[N+]([O-])CNS(=O)(=O)c1cccc(S)c1 | O=[N+]([O-])CNS(=O)(=O)c1cc[c]c(S)c1 + [H] | 113.4 |
| acetamido | CC(=O)NCNS(=O)(=O)c1cccc(S)c1 | CC(=O)NCNS(=O)(=O)c1cc[c]c(S)c1 + [H] | 113.4 |
| methoxy | COCNS(=O)(=O)c1cccc(S)c1 | COCNS(=O)(=O)c1cc[c]c(S)c1 + [H] | 113.6 |
| ethynyl | C#CCNS(=O)(=O)c1cccc(S)c1 | C#CCNS(=O)(=O)c1cc[c]c(S)c1 + [H] | 113.6 |
| carbamoyl | NC(=O)CNS(=O)(=O)c1cccc(S)c1 | NC(=O)CNS(=O)(=O)c1cc[c]c(S)c1 + [H] | 113.7 |
| tert-butyl | CC(C)(C)CNS(=O)(=O)c1cccc(S)c1 | CC(C)(C)CNS(=O)(=O)c1cc[c]c(S)c1 + [H] | 113.7 |
| acetoxy | CC(=O)OCNS(=O)(=O)c1cccc(S)c1 | CC(=O)OCNS(=O)(=O)c1cc[c]c(S)c1 + [H] | 113.7 |
| ethyl | CCCNS(=O)(=O)c1cccc(S)c1 | CCCNS(=O)(=O)c1cc[c]c(S)c1 + [H] | 113.7 |
| methyl | CCNS(=O)(=O)c1cccc(S)c1 | CCNS(=O)(=O)c1cc[c]c(S)c1 + [H] | 113.7 |
| chloro | O=S(=O)(NCCl)c1cccc(S)c1 | O=S(=O)(NCCl)c1cc[c]c(S)c1 + [H] | 113.7 |
| amino | NCNS(=O)(=O)c1cccc(S)c1 | NCNS(=O)(=O)c1cc[c]c(S)c1 + [H] | 113.8 |

| substituent | molecule | product | bond dissociation enthalpy (kcal/mol) |
| --- | --- | --- | --- |
| tert-butyl | CCc1ccc(C(C)(C)C)s1 | CCc1c[c]c(C(C)(C)C)s1 + [H] | 114.5 |
| phenyl | CCc1ccc(-c2ccccc2)s1 | CCc1c[c]c(-c2ccccc2)s1 + [H] | 114.8 |
| ethyl | CCc1ccc(CC)s1 | CCc1[c]cc(CC)s1 + [H] | 115.0 |
| methyl | CCc1ccc(C)s1 | CCc1c[c]c(C)s1 + [H] | 115.0 |
| cyclopropyl | CCc1ccc(C2CC2)s1 | CCc1c[c]c(C2CC2)s1 + [H] | 115.1 |
| benzyl | CCc1ccc(Cc2ccccc2)s1 | CCc1c[c]c(Cc2ccccc2)s1 + [H] | 115.1 |
| H | CCc1cccs1 | CCc1c[c]cs1 + [H] | 115.2 |
| dimethylamino | CCc1ccc(N(C)C)s1 | CCc1c[c]c(N(C)C)s1 + [H] | 115.4 |
| formyl | CCc1ccc(C=O)s1 | CCc1c[c]c(C=O)s1 + [H] | 115.8 |
| acetamido | CCc1ccc(NC(C)=O)s1 | CCc1c[c]c(NC(C)=O)s1 + [H] | 115.9 |
| mercapto | CCc1ccc(S)s1 | CCc1c[c]c(S)s1 + [H] | 116.0 |
| acetoxy | CCc1ccc(OC(C)=O)s1 | CCc1c[c]c(OC(C)=O)s1 + [H] | 116.1 |
| hydroxy | CCc1ccc(O)s1 | CCc1c[c]c(O)s1 + [H] | 116.2 |
| carboxy | CCc1ccc(C(=O)O)s1 | CCc1c[c]c(C(=O)O)s1 + [H] | 116.5 |
| methoxycarbonyl | CCc1ccc(C(=O)OC)s1 | CCc1c[c]c(C(=O)OC)s1 + [H] | 116.5 |
| trifluoromethyl | CCc1ccc(C(F)(F)F)s1 | CCc1c[c]c(C(F)(F)F)s1 + [H] | 116.8 |
| cyano | CCc1ccc(C#N)s1 | CCc1c[c]c(C#N)s1 + [H] | 116.9 |
| methylsulfonyl | CCc1ccc(S(C)(=O)=O)s1 | CCc1c[c]c(S(C)(=O)=O)s1 + [H] | 117.1 |
| fluoro | CCc1ccc(F)s1 | CCc1c[c]c(F)s1 + [H] | 117.6 |
| nitro | CCc1ccc([N+](=O)[O-])s1 | CCc1c[c]c([N+](=O)[O-])s1 + [H] | 118.2 |

| substituent | molecule | product | bond dissociation enthalpy (kcal/mol) |
| --- | --- | --- | --- |
| vinyl | C=CCC#CCC(C)(C)C | [CH2]C=C + [C]#CCC(C)(C)C | 109.7 |
| ethynyl | C#CCC#CCC(C)(C)C | C#C[CH2] + [C]#CCC(C)(C)C | 110.6 |
| phenyl | CC(C)(C)CC#CCc1ccccc1 | [C]#CCC(C)(C)C + [CH2]c1ccccc1 | 111.9 |
| amino | CC(C)(C)CC#CCN | [C]#CCC(C)(C)C + [CH2]N | 116.2 |
| methylthio | CSCC#CCC(C)(C)C | [CH2]SC + [C]#CCC(C)(C)C | 116.3 |
| acetyl | CC(=O)CC#CCC(C)(C)C | [CH2]C(C)=O + [C]#CCC(C)(C)C | 118.1 |
| carboxy | CC(C)(C)CC#CCC(=O)O | [C]#CCC(C)(C)C + [CH2]C(=O)O | 118.9 |
| methoxycarbonyl | COC(=O)CC#CCC(C)(C)C | [CH2]C(=O)OC + [C]#CCC(C)(C)C | 119.0 |
| methoxy | COCC#CCC(C)(C)C | [CH2]OC + [C]#CCC(C)(C)C | 119.2 |
| chloro | CC(C)(C)CC#CCCl | [C]#CCC(C)(C)C + [CH2]Cl | 120.1 |
| acetoxy | CC(=O)OCC#CCC(C)(C)C | [CH2]OC(C)=O + [C]#CCC(C)(C)C | 121.5 |
| cyclopropyl | CC(C)(C)CC#CCC1CC1 | [C]#CCC(C)(C)C + [CH2]C1CC1 | 122.0 |
| fluoro | CC(C)(C)CC#CCF | [C]#CCC(C)(C)C + [CH2]F | 123.1 |
| methyl | CCC#CCC(C)(C)C | [CH2]C + [C]#CCC(C)(C)C | 123.8 |
| H | CC#CCC(C)(C)C | [CH3] + [C]#CCC(C)(C)C | 125.1 |
| isopropyl | CC(C)CC#CCC(C)(C)C | [CH2]C(C)C + [C]#CCC(C)(C)C | 125.1 |
| aminomethyl | CC(C)(C)CC#CCCN | [C]#CCC(C)(C)C + [CH2]CN | 125.6 |
| benzyl | CC(C)(C)CC#CCCc1ccccc1 | [C]#CCC(C)(C)C + [CH2]Cc1ccccc1 | 125.7 |
| trifluoromethyl | CC(C)(C)CC#CCC(F)(F)F | [C]#CCC(C)(C)C + [CH2]C(F)(F)F | 125.9 |
| tert-butyl | CC(C)(C)CC#CCC(C)(C)C | [CH2]C(C)(C)C + [C]#CCC(C)(C)C | 126.3 |